**Tautomeric equilibria, calculated (gas phase, 298.15 K, ±4 kJ/mol)**

tautomer A,tautomer B,ΔH (A to B) (kJ/mol),ΔG (A to B) (kJ/mol),B at equilibrium (%)
CNC(=O)c1c(Cl)cccc1C=C(O)c1cc(=N)nc[nH]1,CNC(=O)c1c(Cl)cccc1CC(=O)c1cc(N)ncn1,-92.1,-97.2,>99
CNC(=O)c1c(Cl)cccc1CC(=O)c1cc(=N)[nH]cn1,CNC(=O)c1c(Cl)cccc1CC(=O)c1cc(N)ncn1,-54.5,-54.7,>99
CN=C(O)C1C(Cl)=CC=CC1=CC(=O)c1cc(N)ncn1,CNC(=O)c1c(Cl)cccc1CC(=O)c1cc(N)ncn1,-153.3,-157.3,>99
CNC(=O)c1c(Cl)cccc1CC(=O)c1cc(=N)nc[nH]1,CNC(=O)c1c(Cl)cccc1CC(=O)c1cc(N)ncn1,-58.7,-62.0,>99
CN=C(O)n1nc(F)c(CC(OC(=O)n2cnnc2)OC(C)C)n1,CNC(=O)n1nc(F)c(CC(OC(=O)n2cnnc2)OC(C)C)n1,-92.9,-91.5,>99
CNC(Br)(SC)c1nsnc1C(=O)OCCN=O,CNC(Br)(SC)c1nsnc1C(=O)OCC=NO,-61.7,-60.2,>99
CNC(C(C)(c1cnn[nH]1)C(N)C(C)C)S(C)(=O)=O,CNC(C(C)(c1cn[nH]n1)C(N)C(C)C)S(C)(=O)=O,-30.0,-29.8,>99
CNC(C(C)(c1c[nH]nn1)C(N)C(C)C)S(C)(=O)=O,CNC(C(C)(c1cn[nH]n1)C(N)C(C)C)S(C)(=O)=O,-23.8,-25.1,>99
CNC(C(=N)O)C(C)(C)c1[nH]ncc1NC(=O)Nc1ccncn1,CNC(C(N)=O)C(C)(C)c1n[nH]cc1NC(=O)Nc1ccncn1,-68.1,-72.5,>99
CNC(C(=N)O)C(C)(C)c1n[nH]cc1NC(=O)Nc1ccncn1,CNC(C(N)=O)C(C)(C)c1n[nH]cc1NC(=O)Nc1ccncn1,-77.9,-76.4,>99
CNC(C(N)=O)C(C)(C)c1[nH]ncc1NC(O)=Nc1ccncn1,CNC(C(N)=O)C(C)(C)c1n[nH]cc1NC(=O)Nc1ccncn1,-44.6,-46.7,>99
CNC(C(=N)O)C(C)(C)c1n[nH]cc1NC(O)=Nc1ccncn1,CNC(C(N)=O)C(C)(C)c1n[nH]cc1NC(=O)Nc1ccncn1,-82.8,-85.8,>99
CNC(C(=N)O)P(C)c1cccc(P(C)C)c1,CNC(C(N)=O)P(C)c1cccc(P(C)C)c1,-61.7,-60.1,>99
CNC(=C(N)O)P(C)c1cccc(P(C)C)c1,CNC(C(N)=O)P(C)c1cccc(P(C)C)c1,-79.0,-77.8,>99
CNC(C)(C)c1c(C)ccc2c1C(C#N)C(=C(C)O)C2,CNC(C)(C)c1c(C)ccc2c1C(C#N)C(C(C)=O)C2,-42.1,-42.0,>99
C=C(O)C1Cc2ccc(C)c(C(C)(C)NC)c2C1C#N,CNC(C)(C)c1c(C)ccc2c1C(C#N)C(C(C)=O)C2,-54.2,-56.4,>99
CNC(C)N(C)C1CCCSC1=C(O)OC,CNC(C)N(C)C1CCCSC1C(=O)OC,-103.8,-102.1,>99